# Reaction enthalpies from bond strengths, calculated (gas phase, 298.15 K, bond dissociation enthalpies in kcal/mol, from a machine-learned potential, ±0.7 kcal/mol)

COc1cc2ccc(-c3ccccc3)cc2o1 + water (O) -> methyl hydroperoxide (COO) + c1ccc(-c2ccc3ccoc3c2)cc1; broken O-C in COc1cc2ccc(-c3ccccc3)cc2o1 110.6, O-H in water (O) 118.6; formed O-O in methyl hydroperoxide (COO) 44.1, C-H in c1ccc(-c2ccc3ccoc3c2)cc1 119.5; ΔH 229.2 - 163.6 = 65.6 kcal/mol